**Bond dissociation enthalpies, computed (gas phase, 298.15 K, some bonds left out, ±2 kJ/mol)**

**CS(=O)(=O)c1c[nH]c2cc(C(F)(F)F)ccc12**

bond	radicals formed	bond dissociation enthalpy (kJ/mol)
C-H	CS(=O)(=O)c1[c][nH]c2cc(C(F)(F)F)ccc12 + [H]	509
C-F	CS(=O)(=O)c1c[nH]c2cc([C](F)F)ccc12 + [F]	499
C-H	CS(=O)(=O)c1c[nH]c2[c]c(C(F)(F)F)ccc12 + [H]	483
C-H	CS(=O)(=O)c1c[nH]c2cc(C(F)(F)F)c[c]c12 + [H]	482
C-H	CS(=O)(=O)c1c[nH]c2cc(C(F)(F)F)[c]cc12 + [H]	480
C-C	CS(=O)(=O)c1c[nH]c2c[c]ccc12 + F[C](F)F	465
C-H	[CH2]S(=O)(=O)c1c[nH]c2cc(C(F)(F)F)ccc12 + [H]	435
N-H	CS(=O)(=O)C1=C[N]c2cc(C(F)(F)F)ccc21 + [H]	411
C-S	C[S](=O)=O + FC(F)(F)c1ccc2[c]c[nH]c2c1	382
C-S	[CH3] + O=[S](=O)c1c[nH]c2cc(C(F)(F)F)ccc12	304

**CC(=O)C(N)C(=O)NCc1ccccc1**

bond	radicals formed	bond dissociation enthalpy (kJ/mol)
N-H	CC(=O)C(N)C(=O)[N]Cc1ccccc1 + [H]	472
C-H	CC(=O)C(N)C(=O)NCc1cc[c]cc1 + [H]	472
C-H	CC(=O)C(N)C(=O)NCc1[c]cccc1 + [H]	472
C-H	CC(=O)C(N)C(=O)NCc1c[c]ccc1 + [H]	471
C-N	CC(=O)C(N)[C]=O + [NH]Cc1ccccc1	430
N-H	CC(=O)C([NH])C(=O)NCc1ccccc1 + [H]	428
C-H	[CH2]C(=O)C(N)C(=O)NCc1ccccc1 + [H]	400
C-C	[CH2]NC(=O)C(N)C(C)=O + [c]1ccccc1	400
C-C	[CH3] + NC([C]=O)C(=O)NCc1ccccc1	371
C-N	CC(=O)C(N)C([NH])=O + [CH2]c1ccccc1	364
C-H	CC(=O)C(N)C(=O)N[CH]c1ccccc1 + [H]	342
C-N	CC(=O)[CH]C(=O)NCc1ccccc1 + [NH2]	335
C-C	C[C]=O + N[CH]C(=O)NCc1ccccc1	306
C-H	CC(=O)[C](N)C(=O)NCc1ccccc1 + [H]	305

**COC(=O)c1cc(NC(C)=O)nc(NC(C)=O)n1**

bond	radicals formed	bond dissociation enthalpy (kJ/mol)
C-H	COC(=O)c1[c]c(NC(C)=O)nc(NC(C)=O)n1 + [H]	490
C-N	COC(=O)c1cc(NC(C)=O)n[c]n1 + CC([NH])=O	475
C-N	COC(=O)c1c[c]nc(NC(C)=O)n1 + CC([NH])=O	469
N-H	COC(=O)c1cc(NC(C)=O)nc([N]C(C)=O)n1 + [H]	448
N-H	COC(=O)c1cc([N]C(C)=O)nc(NC(C)=O)n1 + [H]	444
C-C	CO[C]=O + CC(=O)Nc1c[c]nc(NC(C)=O)n1	416
C-H	[CH2]OC(=O)c1cc(NC(C)=O)nc(NC(C)=O)n1 + [H]	416
C-H	[CH2]C(=O)Nc1cc(C(=O)OC)nc(NC(C)=O)n1 + [H]	410
C-H	[CH2]C(=O)Nc1nc(NC(C)=O)cc(C(=O)OC)n1 + [H]	409
C-N	COC(=O)c1cc(NC(C)=O)nc([NH])n1 + C[C]=O	387
C-N	COC(=O)c1cc([NH])nc(NC(C)=O)n1 + C[C]=O	384
C-C	COC(=O)c1cc(N[C]=O)nc(NC(C)=O)n1 + [CH3]	375
C-C	COC(=O)c1cc(NC(C)=O)nc(N[C]=O)n1 + [CH3]	371
C-O	[CH3] + CC(=O)Nc1cc(C([O])=O)nc(NC(C)=O)n1	369

**CN(C)c1cccc(S(=O)(=O)NCC2CC2)c1**

bond	radicals formed	bond dissociation enthalpy (kJ/mol)
C-H	CN(C)c1cc[c]c(S(=O)(=O)NCC2CC2)c1 + [H]	483
C-H	CN(C)c1[c]c(S(=O)(=O)NCC2CC2)ccc1 + [H]	472
C-H	CN(C)c1c[c]cc(S(=O)(=O)NCC2CC2)c1 + [H]	471
C-H	CN(C)c1[c]ccc(S(=O)(=O)NCC2CC2)c1 + [H]	467
C-H	CN(C)c1cccc(S(=O)(=O)NCC2[CH]C2)c1 + [H]	456
C-H	CN(C)c1cccc(S(=O)(=O)NC[C]2CC2)c1 + [H]	451
N-H	CN(C)c1cccc(S(=O)(=O)[N]CC2CC2)c1 + [H]	425
C-N	C[N]C + O=S(=O)(NCC1CC1)c1c[c]ccc1	402
C-C	[CH2]NS(=O)(=O)c1cccc(N(C)C)c1 + [CH]1CC1	398
C-H	CN(C)c1cccc(S(=O)(=O)N[CH]C2CC2)c1 + [H]	394
C-H	[CH2]N(C)c1cccc(S(=O)(=O)NCC2CC2)c1 + [H]	379
C-N	CN(C)c1cccc(S([NH])(=O)=O)c1 + [CH2]C1CC1	367
C-S	CN(C)c1c[c]ccc1 + O=[S](=O)NCC1CC1	359
N-S	CN(C)c1cccc([S](=O)=O)c1 + [NH]CC1CC1	312
C-N	[CH3] + C[N]c1cccc(S(=O)(=O)NCC2CC2)c1	299

**C#CCOC(=N)CC(=O)OC**

bond	radicals formed	bond dissociation enthalpy (kJ/mol)
C-H	[C]#CCOC(=N)CC(=O)OC + [H]	559
C-C	[C]#C + [CH2]OC(=N)CC(=O)OC	508
C-O	C#CCOC(=N)C[C]=O + C[O]	424
N-H	C#CCOC(=[N])CC(=O)OC + [H]	420
C-O	C#CC[O] + COC(=O)C[C]=N	420
C-H	C#CCOC(=N)CC(=O)O[CH2] + [H]	418
C-H	C#CCOC(=N)[CH]C(=O)OC + [H]	379
C-C	C#CCO[C]=N + [CH2]C(=O)OC	377
C-O	C#CCOC(=N)CC([O])=O + [CH3]	375
C-H	C#C[CH]OC(=N)CC(=O)OC + [H]	366
C-C	C#CCOC([CH2])=N + CO[C]=O	363
C-O	C#C[CH2] + COC(=O)CC(=N)[O]	280

**OCCc1c[nH]c2ccccc12**

bond	radicals formed	bond dissociation enthalpy (kJ/mol)
C-H	OCCc1[c][nH]c2ccccc12 + [H]	499
C-H	OCCc1c[nH]c2[c]cccc12 + [H]	475
C-H	OCCc1c[nH]c2cc[c]cc12 + [H]	473
C-H	OCCc1c[nH]c2c[c]ccc12 + [H]	473
C-H	OCCc1c[nH]c2ccc[c]c12 + [H]	472
C-C	[CH2]CO + [c]1c[nH]c2ccccc12	468
O-H	[O]CCc1c[nH]c2ccccc12 + [H]	444
C-O	[OH] + [CH2]Cc1c[nH]c2ccccc12	402
C-H	O[CH]Cc1c[nH]c2ccccc12 + [H]	398
N-H	OCCC1=C[N]c2ccccc21 + [H]	379
C-H	OC[CH]c1c[nH]c2ccccc12 + [H]	374
C-C	[CH2]O + [CH2]c1c[nH]c2ccccc12	316

**CSCOC(=O)c1cccc(SC)c1**

bond	radicals formed	bond dissociation enthalpy (kJ/mol)
C-H	CSCOC(=O)c1[c]ccc(SC)c1 + [H]	479
C-H	CSCOC(=O)c1[c]c(SC)ccc1 + [H]	474
C-H	CSCOC(=O)c1c[c]cc(SC)c1 + [H]	472
C-H	CSCOC(=O)c1cc[c]c(SC)c1 + [H]	472
C-C	CSCO[C]=O + CSc1c[c]ccc1	449
C-O	CSC[O] + CSc1cccc([C]=O)c1	406
C-H	[CH2]SCOC(=O)c1cccc(SC)c1 + [H]	398
C-H	[CH2]Sc1cccc(C(=O)OCSC)c1 + [H]	395
C-H	CS[CH]OC(=O)c1cccc(SC)c1 + [H]	393
C-S	CSCOC(=O)c1c[c]ccc1 + C[S]	361
C-O	[CH2]SC + CSc1cccc(C([O])=O)c1	337
C-S	[CH3] + CSc1cccc(C(=O)OC[S])c1	307
C-S	C[S] + [CH2]OC(=O)c1cccc(SC)c1	299
C-S	CSCOC(=O)c1cccc([S])c1 + [CH3]	286

**COC(=O)C1CCCCC1C1CC1**

bond	radicals formed	bond dissociation enthalpy (kJ/mol)
C-H	COC(=O)C1CCCCC1C1[CH]C1 + [H]	456
C-H	COC(=O)C1CCCCC1[C]1CC1 + [H]	446
C-O	C[O] + O=[C]C1CCCCC1C1CC1	421
C-H	COC(=O)C1[CH]CCCC1C1CC1 + [H]	418
C-C	COC(=O)C1[CH]CCCC1 + [CH]1CC1	417
C-H	COC(=O)C1CCC[CH]C1C1CC1 + [H]	416
C-H	[CH2]OC(=O)C1CCCCC1C1CC1 + [H]	415
C-H	COC(=O)C1CC[CH]CC1C1CC1 + [H]	415
C-H	COC(=O)C1C[CH]CCC1C1CC1 + [H]	415
C-H	COC(=O)C1CCCC[C]1C1CC1 + [H]	412
C-C	CO[C]=O + [CH]1CCCCC1C1CC1	393
C-H	COC(=O)[C]1CCCCC1C1CC1 + [H]	388
C-O	[CH3] + [O]C(=O)C1CCCCC1C1CC1	366